## Bonds broken and formed (calculated, isolated molecules, 298.15 K, bond dissociation enthalpies in kJ/mol, ±2 kJ/mol)

CN(C)CN=CCCO + N → NO + CCC=NCN(C)C; broken O-C in CN(C)CN=CCCO 407.6, N-H in N 448.6; formed O-N in NO 265.9, C-H in CCC=NCN(C)C 425.9; ΔH 856.2 - 691.8 = 164.4 kJ/mol